**Reaction thermochemistry, calculated (isolated molecules, 298.15 K, ±0.6 kcal/mol)**

| reaction | heat of reaction (kcal/mol) | ΔG (kcal/mol) |
| --- | --- | --- |
| CN1CCC(S)CC1 + chlorine (ClCl) → CN1CCC(S)CC1Cl + hydrogen chloride (Cl) | -36.4 | -35.9 |
| COC1CCN(F)CC1 + chlorine (ClCl) → COC1(Cl)CCN(F)CC1 + hydrogen chloride (Cl) | -35.5 | -34.1 |
| COC1CCN(O)CC1 + chlorine (ClCl) → ON1CCC(OCCl)CC1 + hydrogen chloride (Cl) | -32.5 | -31.6 |
| COC1CCNCC1 + chlorine (ClCl) → COC1(Cl)CCNCC1 + hydrogen chloride (Cl) | -36.3 | -34.9 |
| CON1CCC(S)CC1 + chlorine (ClCl) → CON1CCC(S)CC1Cl + hydrogen chloride (Cl) | -33.0 | -32.3 |
| CSC1CCN(N)CC1 + chlorine (ClCl) → NN1CCC(SCCl)CC1 + hydrogen chloride (Cl) | -23.9 | -23.3 |